**Conformers, calculated (gas phase, atoms numbered as in the SMILES, hydrogens last, ±0.004 eV)**

**O[C@H](Br)CCCc1ccccc1**

conformer: shape | ΔE (eV)
- 1: H13-O1-C2-Br3 -60°; O1-C2-C4-C5 -175°; C2-C4-C5-C6 178°; C4-C5-C6-C7 -62°; C5-C6-C7-C8 -76° | 0.000
- 2: H13-O1-C2-Br3 -62°; O1-C2-C4-C5 179°; C2-C4-C5-C6 57°; C4-C5-C6-C7 57°; C5-C6-C7-C8 66° | 0.003
- 3: H13-O1-C2-Br3 -64°; O1-C2-C4-C5 -179°; C2-C4-C5-C6 81°; C4-C5-C6-C7 -61°; C5-C6-C7-C8 -65° | 0.004
- 4: H13-O1-C2-Br3 -63°; O1-C2-C4-C5 -65°; C2-C4-C5-C6 180°; C4-C5-C6-C7 179°; C5-C6-C7-C8 -94° | 0.011
- 5: H13-O1-C2-Br3 -59°; O1-C2-C4-C5 -175°; C2-C4-C5-C6 177°; C4-C5-C6-C7 179°; C5-C6-C7-C8 -77° | 0.013

**COC(=O)[C@@H]1[C@H]2[C@H](c3ccc(N)cc3)[C@@H]12**

- 1: C1-O2-C3-O4 0°; O2-C3-C5-C6 -147°; C6-C7-C8-C9 -35°; C10-C11-N12-H24 -156° | 0.000
- 2: C1-O2-C3-O4 0°; O2-C3-C5-C6 33°; C6-C7-C8-C9 143°; C10-C11-N12-H24 27° | 0.036
- 3: C1-O2-C3-O4 0°; O2-C3-C5-C6 -146°; C6-C7-C8-C9 75°; C10-C11-N12-H24 27° | 0.090

**CC(=O)O[C@H](O)[C@@H](O)CCCO**

- 1: C1-C2-O4-C5 -172°; C2-O4-C5-O6 67°; O4-C5-O6-H17 -103°; O4-C5-C7-O8 94°; C5-C7-O8-H19 -62°; hydrogen bond O6-H···O8 2.02 Å; hydrogen bond O8-H···O3 1.76 Å; hydrogen bond O12-H···O8 1.86 Å | 0.000
- 2: C1-C2-O4-C5 -178°; C2-O4-C5-O6 -66°; O4-C5-O6-H17 73°; O4-C5-C7-O8 176°; C5-C7-O8-H19 -50°; hydrogen bond O6-H···O3 2.17 Å | 0.005
- 3: C1-C2-O4-C5 -178°; C2-O4-C5-O6 -64°; O4-C5-O6-H17 68°; O4-C5-C7-O8 67°; C5-C7-O8-H19 46°; hydrogen bond O6-H···O3 2.09 Å; hydrogen bond O8-H···O6 2.21 Å | 0.054
- 4: C1-C2-O4-C5 -179°; C2-O4-C5-O6 -64°; O4-C5-O6-H17 67°; O4-C5-C7-O8 67°; C5-C7-O8-H19 47°; hydrogen bond O6-H···O3 2.09 Å; hydrogen bond O8-H···O6 2.23 Å | 0.104
- 5: C1-C2-O4-C5 -178°; C2-O4-C5-O6 -67°; O4-C5-O6-H17 75°; O4-C5-C7-O8 179°; C5-C7-O8-H19 -50°; hydrogen bond O6-H···O3 2.20 Å | 0.118